# Geometry (calculated, isolated molecules, Å, at the energy minimum)

18
C6H7NO3S
H 2.896 -0.723 -0.993
H -2.257 1.673 -0.473
C 2.409 -0.530 -0.042
O 1.635 1.487 -1.085
O 0.674 0.813 0.847
C -1.232 1.349 -0.632
C 1.525 0.688 -0.205
H -1.964 -2.255 -0.209
C 1.678 -1.712 0.406
N 1.105 -2.651 0.760
O -0.944 2.125 1.620
H 3.176 -0.290 0.696
H -0.764 1.992 -1.375
C -1.942 -1.206 0.073
C -0.518 1.523 0.689
H -1.356 -1.109 0.985
S -1.162 -0.324 -1.289
H -2.958 -0.848 0.228
SMILES: CSCC(=O)OC(=O)CC#N